## Enthalpies of homolysis, calculated (isolated molecules, 298.15 K, from a machine-learned potential, ±0.02 eV)

### O=CCC(=O)CBr

bond: radicals formed, enthalpy of homolysis (eV)
- C-C: [CH]=O + [CH2]C(=O)CBr, 3.306
- C-C: [CH2]C=O + O=[C]CBr, 3.257
- C-C: O=[C]CC=O + [CH2]Br, 3.569
- C-Br: [CH2]C(=O)CC=O + [Br], 2.721
- C-H: O=[C]CC(=O)CBr + [H], 3.887
- C-H: O=C[CH]C(=O)CBr + [H], 3.927
- C-H: O=CCC(=O)[CH]Br + [H], 3.986

### C=CCOC(F)C=C

- C-C: [CH]=C + [CH2]OC(F)C=C, 4.281
- C-O: [CH2]C=C + C=CC([O])F, 3.065
- C-O: C=CC[O] + C=C[CH]F, 3.446
- C-F: C=C[CH]OCC=C + [F], 4.426
- C-C: C=CCO[CH]F + [CH]=C, 4.418
- C-H: [CH]=CCOC(F)C=C + [H], 4.832
- C-H: C=[C]COC(F)C=C + [H], 4.747
- C-H: C=C[CH]OC(F)C=C + [H], 3.574
- C-H: C=CCO[C](F)C=C + [H], 3.803
- C-H: C=[C]C(F)OCC=C + [H], 4.847
- C-H: [CH]=CC(F)OCC=C + [H], 4.839

### SCCCCCS

- C-S: [SH] + [CH2]CCCCS, 3.233
- C-C: [CH2]S + [CH2]CCCS, 3.597
- C-C: [CH2]CS + [CH2]CCS, 3.812
- S-H: [S]CCCCCS + [H], 3.759
- C-H: S[CH]CCCCS + [H], 4.062
- C-H: SC[CH]CCCS + [H], 4.215
- C-H: SCC[CH]CCS + [H], 4.248

### CCC=C=CC(C)(C)C

- C-C: [CH3] + [CH2]C=C=CC(C)(C)C, 3.345
- C-C: [CH2]C + [CH]=C=CC(C)(C)C, 3.449
- C-C: [CH]=C=CCC + C[C](C)C, 3.352
- C-C: CCC=C=C[C](C)C + [CH3], 3.245
- C-H: [CH2]CC=C=CC(C)(C)C + [H], 4.436
- C-H: C[CH]C=C=CC(C)(C)C + [H], 3.729
- C-H: CC[C]=C=CC(C)(C)C + [H], 3.843
- C-H: CCC=C=[C]C(C)(C)C + [H], 3.846
- C-H: [CH2]C(C)(C)C=C=CCC + [H], 4.463

### C=NCCC(=O)O

- C-N: C=[N] + [CH2]CC(=O)O, 3.216
- C-C: [CH2]N=C + [CH2]C(=O)O, 3.243
- C-C: [CH2]CN=C + O=[C]O, 4.082
- C-O: C=NCC[C]=O + [OH], 4.761
- C-H: [CH]=NCCC(=O)O + [H], 4.254
- C-H: C=N[CH]CC(=O)O + [H], 3.772
- C-H: C=NC[CH]C(=O)O + [H], 4.153
- O-H: C=NCCC([O])=O + [H], 4.768

### COC=CC#N

- C-O: [CH3] + N#CC=C[O], 2.778
- C-O: C[O] + [CH]=CC#N, 4.564
- C-C: [CH]=COC + [C]#N, 5.846
- C-H: [CH2]OC=CC#N + [H], 4.319
- C-H: CO[C]=CC#N + [H], 4.840
- C-H: COC=[C]C#N + [H], 4.683

### CC(=O)CC1=NOCC1

- C-C: [CH3] + O=[C]CC1=NOCC1, 3.705
- C-C: C[C]=O + [CH2]C1=NOCC1, 3.011
- C-C: [CH2]C(C)=O + [C]1=NOCC1, 4.344
- C-H: [CH2]C(=O)CC1=NOCC1 + [H], 4.183
- C-H: CC(=O)[CH]C1=NOCC1 + [H], 3.512
- C-H: CC(=O)CC1=NO[CH]C1 + [H], 4.061
- C-H: CC(=O)CC1=NOC[CH]1 + [H], 3.645

### CCC=CC(=O)CCl

- C-C: [CH3] + [CH2]C=CC(=O)CCl, 3.135
- C-C: [CH2]C + [CH]=CC(=O)CCl, 4.425
- C-C: [CH]=CCC + O=[C]CCl, 4.224
- C-C: CCC=C[C]=O + [CH2]Cl, 3.426
- C-Cl: [CH2]C(=O)C=CCC + [Cl], 3.293
- C-H: [CH2]CC=CC(=O)CCl + [H], 4.425
- C-H: C[CH]C=CC(=O)CCl + [H], 3.493
- C-H: CC[C]=CC(=O)CCl + [H], 4.675
- C-H: CCC=[C]C(=O)CCl + [H], 4.689
- C-H: CCC=CC(=O)[CH]Cl + [H], 3.886